Computed enthalpies of isomers (isolated molecules, 298.15 K)

**C10H6N8O3 (±4 kJ/mol)**

| isomer | enthalpy above the lowest of these (kJ/mol) |
| --- | --- |
| O=C(Nc1ncon1)c1cncc(/N=N/c2ncno2)c1 | 0 |
| C(#CN(COc1nnco1)c1nnco1)c1cncnn1 | 177 |
| C#Cc1onnc1/N=N/c1cnn(COc2cocn2)n1 | 315 |

**C9H12N7OP (±1.2 kJ/mol)**

| isomer | enthalpy above the lowest of these (kJ/mol) |
| --- | --- |
| CP(C)n1nc2nc3c(nc2n1)[C@@H](/C=N\O)CN3 | 0 |
| CP(C)n1nc2nc3c(nc2n1)[C@@H](/C=N/O)CN3 | 2 |

**C11H13BO3 (±1 kJ/mol)**

| isomer | enthalpy above the lowest of these (kJ/mol) |
| --- | --- |
| OB(O)/C(=C\Oc1ccccc1)C1CC1 | 0 |
| OB(O)/C(=C/Oc1ccccc1)C1CC1 | 2 |

**C5H10N2O (±1.5 kJ/mol)**

| isomer | enthalpy above the lowest of these (kJ/mol) |
| --- | --- |
| CC/C=N/CC(N)=O | 0 |
| NCC/C=C\C(N)=O | 14 |
| CC(=O)N/C=C\CN | 16 |
| CN(C)/C=C/C(N)=O | 28 |
| C=CN(C)CC(N)=O | 44 |
| CC(=O)/C=N/CCN | 84 |
| CC(=O)C/N=C/CN | 87 |
| N/C=C\[C@@H](C=O)CN | 90 |
| CN(/C=C/C=O)CN | 100 |
| NC/C=C/[C@@H](N)C=O | 120 |
| CN(C)C/N=C/C=O | 157 |
| NC/C=N/C[C@@H]1CO1 | 205 |

**C13H19NO2 (±1.1 kJ/mol)**

| isomer | enthalpy above the lowest of these (kJ/mol) |
| --- | --- |
| OCC[C@@H]1NCc2ccccc2[C@@H]1CCO | 0 |
| OCC[C@@H]1NCc2ccccc2[C@H]1CCO | 11 |

**C15H22O2S (±1.2 kJ/mol)**

| isomer | enthalpy above the lowest of these (kJ/mol) |
| --- | --- |
| C[C@@H]1CC[C@@H](S(C)(=O)=O)C[C@H]1Cc1ccccc1 | 0 |
| C[C@@H]1CC[C@@H](S(C)(=O)=O)C[C@@H]1Cc1ccccc1 | 4 |
| C[C@@H]1CC[C@H](S(C)(=O)=O)C[C@@H]1Cc1ccccc1 | 6 |
| C[C@@H]1CC[C@H](S(C)(=O)=O)C[C@H]1Cc1ccccc1 | 7 |